**Calculated conformers (isolated molecules, atoms numbered as in the SMILES, hydrogens last, ±0.004 eV)**

CC(=O)N[C@@H]1C[C@H](Cl)[C@@H](Cl)[C@@H]2[C@@H](N)[C@H](F)C[C@@H]21

conformer: shape | energy above the lowest (eV)
1: C1-C2-N4-C5 177°; C2-N4-C5-C6 -83°; C11-C12-N13-H29 -61°; N4 on C5 equatorial; Cl8 on C7 equatorial; Cl10 on C9 equatorial; C12 on C11 equatorial; C16 on C17 axial | 0.000
2: C1-C2-N4-C5 -178°; C2-N4-C5-C6 -154°; C11-C12-N13-H29 -178°; N4 on C5 equatorial; Cl8 on C7 equatorial; Cl10 on C9 equatorial; C12 on C11 equatorial; C16 on C17 axial | 0.001
3: C1-C2-N4-C5 -180°; C2-N4-C5-C6 -138°; C11-C12-N13-H29 69°; N4 on C5 axial; Cl8 on C7 axial; Cl10 on C9 axial; C12 on C11 axial; C16 on C17 equatorial | 0.032
4: C1-C2-N4-C5 -178°; C2-N4-C5-C6 -164°; C11-C12-N13-H29 46°; N4 on C5 equatorial; Cl8 on C7 equatorial; Cl10 on C9 equatorial; C12 on C11 equatorial; C16 on C17 axial | 0.052

N#C[C@@H]1C[C@H]([N+](=O)[O-])CO1

conformer: shape; energy above the lowest (eV)
1: C4-C5-N6-O7 147°; 0.000
2: C4-C5-N6-O7 -6°; 0.032

C=C(CO/C=C/c1cccs1)OC(C)=O

conformer: shape | energy above the lowest (eV)
1: C1-C2-C3-O4 6°; C2-C3-O4-C5 82°; C3-O4-C5-C6 -7°; C5-C6-C7-C8 174°; C1-C2-O12-C13 -106° | 0.000
2: C1-C2-C3-O4 125°; C2-C3-O4-C5 89°; C3-O4-C5-C6 -155°; C5-C6-C7-C8 -176°; C1-C2-O12-C13 122° | 0.034
3: C1-C2-C3-O4 145°; C2-C3-O4-C5 -72°; C3-O4-C5-C6 1°; C5-C6-C7-C8 -177°; C1-C2-O12-C13 126° | 0.048
4: C1-C2-C3-O4 127°; C2-C3-O4-C5 179°; C3-O4-C5-C6 0°; C5-C6-C7-C8 176°; C1-C2-O12-C13 126° | 0.051
5: C1-C2-C3-O4 30°; C2-C3-O4-C5 75°; C3-O4-C5-C6 -4°; C5-C6-C7-C8 173°; C1-C2-O12-C13 128° | 0.059

CSNC(=O)NCCO

1: C1-S2-N3-C4 85°; S2-N3-C4-O5 -177°; N3-C4-N6-C7 168°; C4-N6-C7-C8 71°; N6-C7-C8-O9 -84°; hydrogen bond O9-H···O5 1.85 Å | 0.000
2: C1-S2-N3-C4 84°; S2-N3-C4-O5 -173°; N3-C4-N6-C7 -177°; C4-N6-C7-C8 -70°; N6-C7-C8-O9 82°; hydrogen bond O9-H···O5 1.87 Å | 0.006
3: C1-S2-N3-C4 74°; S2-N3-C4-O5 -164°; N3-C4-N6-C7 -168°; C4-N6-C7-C8 76°; N6-C7-C8-O9 60° | 0.047
4: C1-S2-N3-C4 80°; S2-N3-C4-O5 -172°; N3-C4-N6-C7 174°; C4-N6-C7-C8 -79°; N6-C7-C8-O9 -61° | 0.062
5: C1-S2-N3-C4 77°; S2-N3-C4-O5 -170°; N3-C4-N6-C7 171°; C4-N6-C7-C8 153°; N6-C7-C8-O9 60° | 0.067

CC(C)c1cnc(C(F)(F)F)cc1Br

1: C1-C2-C4-C5 -28°; N6-C7-C8-F9 60° | 0.000
2: C1-C2-C4-C5 115°; N6-C7-C8-F9 58° | 0.074

CC(=O)Nc1cc(NC(C)=O)on1

1: C1-C2-N4-C5 -179°; C2-N4-C5-C6 0°; C6-C7-N8-C9 0°; C7-N8-C9-C10 179° | 0.000
2: C1-C2-N4-C5 179°; C2-N4-C5-C6 1°; C6-C7-N8-C9 -1°; C7-N8-C9-C10 1° | 0.046
3: C1-C2-N4-C5 -1°; C2-N4-C5-C6 -179°; C6-C7-N8-C9 0°; C7-N8-C9-C10 -178° | 0.064
4: C1-C2-N4-C5 -1°; C2-N4-C5-C6 2°; C6-C7-N8-C9 0°; C7-N8-C9-C10 -179° | 0.089
5: C1-C2-N4-C5 -1°; C2-N4-C5-C6 -179°; C6-C7-N8-C9 -1°; C7-N8-C9-C10 1° | 0.198